**Deprotonation enthalpy by substituent (calculated, isolated molecules, 298.15 K, from a machine-learned potential, ±0.5 kcal/mol)**

substituent: molecule | product | deprotonation enthalpy (kcal/mol)
dimethylamino: C#CC(N)C(=O)NCN(C)C | C#CC([NH-])C(=O)NCN(C)C | 371.4
methyl: C#CC(N)C(=O)NCC | C#CC([NH-])C(=O)NCC | 373.1
methoxy: C#CC(N)C(=O)NCOC | C#CC([NH-])C(=O)NCOC | 370.9
cyclopropyl: C#CC(N)C(=O)NCC1CC1 | C#CC([NH-])C(=O)NCC1CC1 | 371.4
acetoxy: C#CC(N)C(=O)NCOC(C)=O | C#CC([NH-])C(=O)NCOC(C)=O | 370.3
ethyl: C#CC(N)C(=O)NCCC | C#CC([NH-])C(=O)NCCC | 372.2
aminomethyl: C#CC(N)C(=O)NCCN | C#CC([NH-])C(=O)NCCN | 369.7
hydroxy: C#CC(N)C(=O)NCO | C#CC([NH-])C(=O)NCO | 369.8